Bonds broken and formed (computed, isolated molecules, 298.15 K, bond dissociation enthalpies in kcal/mol, ±0.5 kcal/mol)

C[Si](C)(C)C1CCCO1 + chloromethane, CCl → CC1CCOC1[Si](C)(C)C + hydrogen chloride, Cl; broken C-H in C[Si](C)(C)C1CCCO1 96.1, C-Cl in chloromethane, CCl 83.6; formed C-C in CC1CCOC1[Si](C)(C)C 86.0, H-Cl in hydrogen chloride, Cl 103.0; ΔH 179.7 - 189.0 = -9.3 kcal/mol

FC(F)(F)OC1CCCO1 + chlorine, ClCl → FC(F)(F)OC1CC(Cl)CO1 + hydrogen chloride, Cl; broken C-H in FC(F)(F)OC1CCCO1 98.7, Cl-Cl in chlorine, ClCl 57.8; formed C-Cl in FC(F)(F)OC1CC(Cl)CO1 81.6, H-Cl in hydrogen chloride, Cl 103.0; ΔH 156.5 - 184.6 = -28.1 kcal/mol

FC(F)(F)c1ccc(C2CCCO2)cc1 + hydrogen fluoride, F → Fc1ccc(C2CCCO2)cc1 + fluoroform, FC(F)F; broken C-C in FC(F)(F)c1ccc(C2CCCO2)cc1 111.2, F-H in hydrogen fluoride, F 136.3; formed C-F in Fc1ccc(C2CCCO2)cc1 126.7, C-H in fluoroform, FC(F)F 106.6; ΔH 247.5 - 233.3 = 14.2 kcal/mol

Fc1ccc(C2CCCO2)cc1 + chlorine, ClCl → Fc1ccc(C2CCC(Cl)O2)cc1 + hydrogen chloride, Cl; broken C-H in Fc1ccc(C2CCCO2)cc1 93.6, Cl-Cl in chlorine, ClCl 57.8; formed C-Cl in Fc1ccc(C2CCC(Cl)O2)cc1 84.0, H-Cl in hydrogen chloride, Cl 103.0; ΔH 151.4 - 187.0 = -35.6 kcal/mol

N#CCC1CCCO1 + chlorine, ClCl → N#CCCl + ClC1CCCO1; broken C-C in N#CCC1CCCO1 79.7, Cl-Cl in chlorine, ClCl 57.8; formed C-Cl in N#CCCl 71.1, C-Cl in ClC1CCCO1 83.9; ΔH 137.5 - 155.0 = -17.5 kcal/mol